Tautomers, computed (isolated molecules, 298.15 K, machine-learned potential, ±0.5 kcal/mol)

tautomer A,tautomer B,ΔH (A to B) (kcal/mol),ΔG (A to B) (kcal/mol),B at equilibrium (%)
N=C(O)c1ccc(=S)[nH]n1,NC(=O)c1ccc(S)nn1,-9.2,-10.0,>99
NC(=O)C1C=CC(=S)N=N1,NC(=O)c1ccc(S)nn1,-33.9,-33.9,>99
NC(=O)c1ccc(=S)[nH]n1,NC(=O)c1ccc(S)nn1,3.1,2.9,<1
N=C(O)C1C=CC(=S)N=N1,NC(=O)c1ccc(S)nn1,-48.3,-48.5,>99
CSC(O)=COc1ccccc1,CSC(=O)COc1ccccc1,-16.7,-16.3,>99
OCCN=C(O)NCS,O=C(NCS)NCCO,-16.1,-16.1,>99
OCCNC(O)=NCS,O=C(NCS)NCCO,-14.1,-14.5,>99
CC(C)COC(=O)CC=C(O)O,CC(C)COC(=O)CCC(=O)O,-22.6,-23.2,>99
CC(C)COC(O)=CCC(=O)O,CC(C)COC(=O)CCC(=O)O,-25.4,-25.6,>99
CC(C)COC(O)=CC=C(O)O,CC(C)COC(=O)CCC(=O)O,-46.8,-46.9,>99
OC=C1CCN(O)CC1,O=CC1CCN(O)CC1,-7.9,-8.0,>99
CC(O)=NC1=CN=CC(=S)C1C(=O)Nc1ccn[nH]1,CC(=O)Nc1cncc(S)c1C(=O)Nc1cc[nH]n1,-34.9,-36.0,>99
CC(O)=Nc1cncc(S)c1C(=O)N=c1cc[nH][nH]1,CC(=O)Nc1cncc(S)c1C(=O)Nc1cc[nH]n1,-26.2,-27.5,>99
CC(=O)Nc1cncc(S)c1C(O)=Nc1cc[nH]n1,CC(=O)Nc1cncc(S)c1C(=O)Nc1cc[nH]n1,-7.7,-8.0,>99
C=C(O)Nc1cncc(S)c1C(=O)Nc1cc[nH]n1,CC(=O)Nc1cncc(S)c1C(=O)Nc1cc[nH]n1,-24.5,-25.5,>99